Conformers, computed (gas phase, atoms numbered as in the SMILES, hydrogens last, ±0.004 eV)

**C#CCC[C@H](C)F**

conformer: shape, ΔE (eV)
- 1: C2-C3-C4-C5 65°; C3-C4-C5-C6 -178°, 0.000
- 2: C2-C3-C4-C5 178°; C3-C4-C5-C6 179°, 0.020
- 3: C2-C3-C4-C5 -58°; C3-C4-C5-C6 -63°, 0.039
- 4: C2-C3-C4-C5 177°; C3-C4-C5-C6 59°, 0.056
- 5: C2-C3-C4-C5 -83°; C3-C4-C5-C6 57°, 0.075

16
C#CCC[C@H](C)F conformer 1, 0.000 eV
C 1.16 1.61 -2.36
C 0.32 1.55 -1.50
C -0.70 1.44 -0.45
C -0.86 0.00 0.04
C 0.37 -0.52 0.75
C 0.23 -1.95 1.21
F 0.59 0.29 1.87
H 1.91 1.68 -3.11
H -1.65 1.81 -0.84
H -0.43 2.08 0.39
H -1.09 -0.65 -0.80
H -1.70 -0.04 0.74
H 1.25 -0.39 0.11
H 1.11 -2.24 1.78
H 0.14 -2.61 0.35
H -0.65 -2.06 1.84

16
C#CCC[C@H](C)F conformer 2, 0.020 eV
C -0.07 3.21 -1.69
C 0.36 2.28 -1.06
C 0.85 1.13 -0.29
C -0.23 0.06 -0.11
C 0.28 -1.15 0.64
C -0.77 -2.21 0.85
F 0.73 -0.72 1.89
H -0.44 4.03 -2.25
H 1.20 1.46 0.68
H 1.71 0.70 -0.81
H -0.60 -0.26 -1.09
H -1.08 0.48 0.43
H 1.15 -1.56 0.13
H -0.35 -3.04 1.42
H -1.11 -2.60 -0.11
H -1.62 -1.80 1.38

16
C#CCC[C@H](C)F conformer 3, 0.039 eV
C -1.06 -1.65 -2.14
C -0.70 -0.57 -1.73
C -0.25 0.72 -1.21
C 0.94 0.59 -0.26
C 0.67 -0.30 0.94
C -0.42 0.20 1.85
F 1.86 -0.36 1.68
H -1.38 -2.59 -2.50
H -1.08 1.21 -0.71
H 0.03 1.35 -2.05
H 1.22 1.58 0.10
H 1.80 0.18 -0.80
H 0.46 -1.32 0.60
H -0.48 -0.43 2.73
H -1.39 0.16 1.34
H -0.23 1.22 2.15

16
C#CCC[C@H](C)F conformer 4, 0.056 eV
C 1.81 0.45 -2.99
C 1.33 0.53 -1.89
C 0.73 0.60 -0.56
C 0.09 -0.73 -0.16
C -0.49 -0.73 1.24
C -1.56 0.30 1.49
F 0.56 -0.50 2.14
H 2.24 0.38 -3.96
H -0.01 1.40 -0.55
H 1.50 0.87 0.17
H 0.84 -1.52 -0.23
H -0.70 -0.98 -0.87
H -0.87 -1.73 1.46
H -1.93 0.21 2.51
H -2.39 0.15 0.81
H -1.17 1.31 1.36

**C=C[C@H](OC/C=C/C(=O)O)OC(C)=O**

- 1: C1-C2-C3-O4 -125°; C2-C3-O4-C5 170°; C3-O4-C5-C6 -174°; O4-C5-C6-C7 -2°; C6-C7-C8-O9 -2°, 0.000
- 2: C1-C2-C3-O4 -125°; C2-C3-O4-C5 164°; C3-O4-C5-C6 -73°; O4-C5-C6-C7 121°; C6-C7-C8-O9 2°, 0.019
- 3: C1-C2-C3-O4 -123°; C2-C3-O4-C5 152°; C3-O4-C5-C6 -82°; O4-C5-C6-C7 -3°; C6-C7-C8-O9 -177°, 0.024
- 4: C1-C2-C3-O4 -11°; C2-C3-O4-C5 160°; C3-O4-C5-C6 -74°; O4-C5-C6-C7 120°; C6-C7-C8-O9 -179°, 0.041
- 5: C1-C2-C3-O4 -126°; C2-C3-O4-C5 171°; C3-O4-C5-C6 -177°; O4-C5-C6-C7 132°; C6-C7-C8-O9 -1°, 0.058

**CN(C)c1nc2ccc(C(N)=O)cc2[nH]1**

- 1: C1-N2-C4-N5 16°; C8-C9-C10-N11 -15°; C9-C10-N11-H24 -23°, 0.000
- 2: C1-N2-C4-N5 -16°; C8-C9-C10-N11 161°; C9-C10-N11-H24 -171°, 0.052

**C=CCC[C@H](O)CO**

- 1: C1-C2-C3-C4 -119°; C2-C3-C4-C5 65°; C3-C4-C5-O6 -73°; C4-C5-O6-H17 63°; C4-C5-C7-O8 179°; hydrogen bond O8-H···O6 2.22 Å, 0.000
- 2: C1-C2-C3-C4 -113°; C2-C3-C4-C5 -61°; C3-C4-C5-O6 -55°; C4-C5-O6-H17 -169°; C4-C5-C7-O8 178°; hydrogen bond O6-H···O8 2.24 Å, 0.047
- 3: C1-C2-C3-C4 -117°; C2-C3-C4-C5 -177°; C3-C4-C5-O6 -60°; C4-C5-O6-H17 -163°; C4-C5-C7-O8 175°; hydrogen bond O6-H···O8 2.25 Å, 0.048
- 4: C1-C2-C3-C4 120°; C2-C3-C4-C5 -64°; C3-C4-C5-O6 70°; C4-C5-O6-H17 -55°; C4-C5-C7-O8 -176°; hydrogen bond O8-H···O6 2.27 Å, 0.059
- 5: C1-C2-C3-C4 -121°; C2-C3-C4-C5 60°; C3-C4-C5-O6 -180°; C4-C5-O6-H17 72°; C4-C5-C7-O8 177°; hydrogen bond O8-H···O6 2.22 Å, 0.073

**CP(C)[C@](COCc1nnon1)(Oc1cncnc1)S(N)(=O)=O**

- 1: C1-P2-C4-C5 37°; P2-C4-C5-O6 173°; C4-C5-O6-C7 -157°; C5-O6-C7-C8 76°; O6-C7-C8-N9 -85°; hydrogen bond N21-H···O6 2.19 Å, 0.000
- 2: C1-P2-C4-C5 161°; P2-C4-C5-O6 165°; C4-C5-O6-C7 -168°; C5-O6-C7-C8 170°; O6-C7-C8-N9 171°; hydrogen bond N21-H···O6 2.25 Å, 0.071
- 3: C1-P2-C4-C5 37°; P2-C4-C5-O6 176°; C4-C5-O6-C7 -159°; C5-O6-C7-C8 80°; O6-C7-C8-N9 73°, 0.080
- 4: C1-P2-C4-C5 60°; P2-C4-C5-O6 -75°; C4-C5-O6-C7 -174°; C5-O6-C7-C8 75°; O6-C7-C8-N9 -81°, 0.087
- 5: C1-P2-C4-C5 -167°; P2-C4-C5-O6 -57°; C4-C5-O6-C7 166°; C5-O6-C7-C8 177°; O6-C7-C8-N9 63°, 0.088

**C[C@H]1CC[C@H](S(=O)(=O)c2ccncn2)[C@H](S)C1**

- 1: C4-C5-S6-O7 -166°; C5-S6-C9-C10 -124°; C5-C15-S16-H31 89°; C1 on C2 equatorial; S6 on C5 equatorial; S16 on C15 axial, 0.000
- 2: C4-C5-S6-O7 -174°; C5-S6-C9-C10 -126°; C5-C15-S16-H31 -64°; C1 on C2 equatorial; S6 on C5 equatorial; S16 on C15 axial, 0.001
- 3: C4-C5-S6-O7 74°; C5-S6-C9-C10 129°; C5-C15-S16-H31 -169°; C1 on C2 equatorial; S6 on C5 equatorial; S16 on C15 axial, 0.016
- 4: C4-C5-S6-O7 -25°; C5-S6-C9-C10 143°; C5-C15-S16-H31 -71°; C1 on C2 equatorial; S6 on C5 equatorial; S16 on C15 axial, 0.066
- 5: C4-C5-S6-O7 -76°; C5-S6-C9-C10 -116°; C5-C15-S16-H31 -149°; C1 on C2 equatorial; S6 on C5 equatorial; S16 on C15 axial, 0.140